## Bond strengths (calculated, isolated molecules, 298.15 K, some bonds left out, from a machine-learned potential, ±0.5 kcal/mol)

### O=C=CC=CC(=O)O

| bond | radicals formed | bond dissociation enthalpy (kcal/mol) |
| --- | --- | --- |
| C-H | O=C=CC=[C]C(=O)O + [H] (hydrogen atom) | 114.4 |
| C-C | [CH]=C=O + [CH]=CC(=O)O | 111.7 |
| C-O | O=[C]C=CC=C=O + [OH] (hydroxyl radical) | 109.5 |
| C-H | O=C=C[C]=CC(=O)O + [H] (hydrogen atom) | 109.2 |
| C-C | [CH]=CC=C=O + O=[C]O | 109.0 |
| C-H | O=C=[C]C=CC(=O)O + [H] (hydrogen atom) | 100.7 |

### O=C=CC=CC(F)(F)F

| bond | radicals formed | bond dissociation enthalpy (kcal/mol) |
| --- | --- | --- |
| C-H | O=C=CC=[C]C(F)(F)F + [H] (hydrogen atom) | 114.9 |
| C-F | O=C=CC=C[C](F)F + [F] (fluorine atom) | 113.6 |
| C-C | [CH]=CC=C=O + F[C](F)F | 111.2 |
| C-C | [CH]=C=O + [CH]=CC(F)(F)F | 109.6 |
| C-H | O=C=C[C]=CC(F)(F)F + [H] (hydrogen atom) | 108.0 |
| C-H | O=C=[C]C=CC(F)(F)F + [H] (hydrogen atom) | 100.0 |

### O=C=CC=CC(F)F

| bond | radicals formed | bond dissociation enthalpy (kcal/mol) |
| --- | --- | --- |
| C-H | O=C=CC=[C]C(F)F + [H] (hydrogen atom) | 113.6 |
| C-C | [CH]=C=O + [CH]=CC(F)F | 108.5 |
| C-H | O=C=C[C]=CC(F)F + [H] (hydrogen atom) | 107.4 |
| C-C | [CH]=CC=C=O + F[CH]F | 106.7 |
| C-F | O=C=CC=C[CH]F + [F] (fluorine atom) | 102.4 |
| C-H | O=C=[C]C=CC(F)F + [H] (hydrogen atom) | 98.7 |
| C-H | O=C=CC=C[C](F)F + [H] (hydrogen atom) | 88.2 |